Computed isomers (isolated molecules, 298.15 K, machine-learned potential, ±1 kJ/mol)

C12H19F4N5O3:

isomer	enthalpy above the lowest of these (kJ/mol)
COC#C[C@H]1N[C@H]2[C@](N(C)C)([C@]2(F)NO)[C@@](O)(C(F)(F)F)[C@H]1NN	37.3
COC#C[C@H]1N[C@@H]2[C@](N(C)C)([C@@](O)(C(F)(F)F)[C@@H]1NN)[C@@]2(F)NO	8.7
COC#C[C@H]1N[C@H]2[C@@](N(C)C)([C@@](O)(C(F)(F)F)[C@@H]1NN)[C@@]2(F)NO	7.1
COC#C[C@H]1N[C@H]2[C@](N(C)C)([C@@]2(F)NO)[C@](O)(C(F)(F)F)[C@@H]1NN	0.0

C7H11N2OP:

isomer	enthalpy above the lowest of these (kJ/mol)
CP(C)[C@H]1NC(=O)[C@H]1CC#N	2.5
CP(C)[C@H]1NC(=O)[C@@H]1CC#N	0.0

C11H11F3O:

isomer	enthalpy above the lowest of these (kJ/mol)
OCCc1cccc(/C=C\C(F)(F)F)c1	15.6
OCCc1cccc(/C=C/C(F)(F)F)c1	0.0